Conformers (calculated, gas phase, atoms numbered as in the SMILES, hydrogens last, from a machine-learned potential, ±0.004 eV)

**CC(C)c1cc(C#N)nc(N)n1**

conformer	shape	ΔE (eV)
1	C1-C2-C4-C5 -120°; N9-C10-N11-H21 167°	0.000
2	C1-C2-C4-C5 63°; N9-C10-N11-H21 -167°	0.026

**CC(C)c1cc(C(C)C)nc(C=O)n1**

conformer	shape	ΔE (eV)
1	C1-C2-C4-C5 -119°; C5-C6-C7-C8 119°; N10-C11-C12-O13 0°	0.000
2	C1-C2-C4-C5 -62°; C5-C6-C7-C8 -119°; N10-C11-C12-O13 -180°	0.041
3	C1-C2-C4-C5 -64°; C5-C6-C7-C8 56°; N10-C11-C12-O13 -1°	0.077

**CC(C)c1cc(Cc2ccccc2)ncn1**

conformer	shape	ΔE (eV)
1	C1-C2-C4-C5 -122°; C5-C6-C7-C8 -6°; C6-C7-C8-C9 98°	0.000
2	C1-C2-C4-C5 -119°; C5-C6-C7-C8 -95°; C6-C7-C8-C9 -72°	0.012
3	C1-C2-C4-C5 -118°; C5-C6-C7-C8 -62°; C6-C7-C8-C9 -65°	0.018
4	C1-C2-C4-C5 -101°; C5-C6-C7-C8 46°; C6-C7-C8-C9 -110°	0.034
5	C1-C2-C4-C5 61°; C5-C6-C7-C8 -69°; C6-C7-C8-C9 -67°	0.051